Calculated tautomers (gas phase, 298.15 K, machine-learned potential, ±1.7 kJ/mol):

{"tautomer_a": "O=CC1=C(O)CCCC1", "tautomer_b": "O=CC1CCCCC1=O", "delta_h_a_to_b_kj_per_mol": 19, "delta_g_a_to_b_kj_per_mol": 14}
{"tautomer_a": "OC=C1CCCC=C1O", "tautomer_b": "O=CC1CCCCC1=O", "delta_h_a_to_b_kj_per_mol": -43, "delta_g_a_to_b_kj_per_mol": -46}
{"tautomer_a": "O=C1CCCCC1=CO", "tautomer_b": "O=CC1CCCCC1=O", "delta_h_a_to_b_kj_per_mol": 15, "delta_g_a_to_b_kj_per_mol": 11}
{"tautomer_a": "O=CC1CCCC=C1O", "tautomer_b": "O=CC1CCCCC1=O", "delta_h_a_to_b_kj_per_mol": -35, "delta_g_a_to_b_kj_per_mol": -36}
{"tautomer_a": "C=CC1CC(=O)N=C1O", "tautomer_b": "C=CC1CC(=O)NC1=O", "delta_h_a_to_b_kj_per_mol": -68, "delta_g_a_to_b_kj_per_mol": -68}
{"tautomer_a": "CCC1=CC(O)=NC1=O", "tautomer_b": "C=CC1CC(=O)NC1=O", "delta_h_a_to_b_kj_per_mol": -65, "delta_g_a_to_b_kj_per_mol": -64}
{"tautomer_a": "CC=C1CC(=O)N=C1O", "tautomer_b": "C=CC1CC(=O)NC1=O", "delta_h_a_to_b_kj_per_mol": -41, "delta_g_a_to_b_kj_per_mol": -40}
{"tautomer_a": "C=CC1=C(O)N=C(O)C1", "tautomer_b": "C=CC1CC(=O)NC1=O", "delta_h_a_to_b_kj_per_mol": -107, "delta_g_a_to_b_kj_per_mol": -108}
{"tautomer_a": "CC1=C(O)N=C(O)C1", "tautomer_b": "CC1CC(=O)NC1=O", "delta_h_a_to_b_kj_per_mol": -134, "delta_g_a_to_b_kj_per_mol": -133}
{"tautomer_a": "CC1=C(O)NC(=O)C1", "tautomer_b": "CC1CC(=O)NC1=O", "delta_h_a_to_b_kj_per_mol": -99, "delta_g_a_to_b_kj_per_mol": -96}
{"tautomer_a": "CC1C=C(O)NC1=O", "tautomer_b": "CC1CC(=O)NC1=O", "delta_h_a_to_b_kj_per_mol": -102, "delta_g_a_to_b_kj_per_mol": -101}
{"tautomer_a": "CC1CC(=O)N=C1O", "tautomer_b": "CC1CC(=O)NC1=O", "delta_h_a_to_b_kj_per_mol": -69, "delta_g_a_to_b_kj_per_mol": -69}
{"tautomer_a": "CSC1=C(O)NC(=O)C1", "tautomer_b": "CSC1CC(=O)NC1=O", "delta_h_a_to_b_kj_per_mol": -78, "delta_g_a_to_b_kj_per_mol": -75}
{"tautomer_a": "CSC1CC(O)=NC1=O", "tautomer_b": "CSC1CC(=O)NC1=O", "delta_h_a_to_b_kj_per_mol": -66, "delta_g_a_to_b_kj_per_mol": -67}
{"tautomer_a": "CSC1C=C(O)NC1=O", "tautomer_b": "CSC1CC(=O)NC1=O", "delta_h_a_to_b_kj_per_mol": -97, "delta_g_a_to_b_kj_per_mol": -96}
{"tautomer_a": "CSC1C=C(O)N=C1O", "tautomer_b": "CSC1CC(=O)NC1=O", "delta_h_a_to_b_kj_per_mol": -137, "delta_g_a_to_b_kj_per_mol": -137}
{"tautomer_a": "NCC1C=C(O)N=C1O", "tautomer_b": "NCC1CC(=O)NC1=O", "delta_h_a_to_b_kj_per_mol": -143, "delta_g_a_to_b_kj_per_mol": -143}
{"tautomer_a": "NCC1C=C(O)NC1=O", "tautomer_b": "NCC1CC(=O)NC1=O", "delta_h_a_to_b_kj_per_mol": -104, "delta_g_a_to_b_kj_per_mol": -103}
{"tautomer_a": "NCc1cc(O)[nH]c1O", "tautomer_b": "NCC1CC(=O)NC1=O", "delta_h_a_to_b_kj_per_mol": -143, "delta_g_a_to_b_kj_per_mol": -141}
{"tautomer_a": "NCC1=C(O)NC(=O)C1", "tautomer_b": "NCC1CC(=O)NC1=O", "delta_h_a_to_b_kj_per_mol": -84, "delta_g_a_to_b_kj_per_mol": -84}
{"tautomer_a": "O=C1NC(O)=CC1Br", "tautomer_b": "O=C1CC(Br)C(=O)N1", "delta_h_a_to_b_kj_per_mol": -92, "delta_g_a_to_b_kj_per_mol": -90}
{"tautomer_a": "OC1=NC(O)=C(Br)C1", "tautomer_b": "O=C1CC(Br)C(=O)N1", "delta_h_a_to_b_kj_per_mol": -131, "delta_g_a_to_b_kj_per_mol": -131}
{"tautomer_a": "O=C1N=C(O)CC1Br", "tautomer_b": "O=C1CC(Br)C(=O)N1", "delta_h_a_to_b_kj_per_mol": -65, "delta_g_a_to_b_kj_per_mol": -65}
{"tautomer_a": "O=C1CC(Br)C(O)=N1", "tautomer_b": "O=C1CC(Br)C(=O)N1", "delta_h_a_to_b_kj_per_mol": -65, "delta_g_a_to_b_kj_per_mol": -66}
{"tautomer_a": "OCC1C=C(O)N=C1O", "tautomer_b": "O=C1CC(CO)C(=O)N1", "delta_h_a_to_b_kj_per_mol": -141, "delta_g_a_to_b_kj_per_mol": -141}
{"tautomer_a": "O=C1NC(O)=CC1CO", "tautomer_b": "O=C1CC(CO)C(=O)N1", "delta_h_a_to_b_kj_per_mol": -98, "delta_g_a_to_b_kj_per_mol": -98}
{"tautomer_a": "O=C1CC(CO)=C(O)N1", "tautomer_b": "O=C1CC(CO)C(=O)N1", "delta_h_a_to_b_kj_per_mol": -94, "delta_g_a_to_b_kj_per_mol": -90}
{"tautomer_a": "O=C1N=C(O)CC1CO", "tautomer_b": "O=C1CC(CO)C(=O)N1", "delta_h_a_to_b_kj_per_mol": -66, "delta_g_a_to_b_kj_per_mol": -66}
{"tautomer_a": "O=C1CC(Cl)=C(O)N1", "tautomer_b": "O=C1CC(Cl)C(=O)N1", "delta_h_a_to_b_kj_per_mol": -87, "delta_g_a_to_b_kj_per_mol": -84}
{"tautomer_a": "O=C1CC(Cl)C(O)=N1", "tautomer_b": "O=C1CC(Cl)C(=O)N1", "delta_h_a_to_b_kj_per_mol": -65, "delta_g_a_to_b_kj_per_mol": -66}
{"tautomer_a": "OC1=NC(O)=C(Cl)C1", "tautomer_b": "O=C1CC(Cl)C(=O)N1", "delta_h_a_to_b_kj_per_mol": -128, "delta_g_a_to_b_kj_per_mol": -128}
{"tautomer_a": "OC1=CC(Cl)C(O)=N1", "tautomer_b": "O=C1CC(Cl)C(=O)N1", "delta_h_a_to_b_kj_per_mol": -135, "delta_g_a_to_b_kj_per_mol": -136}